## Calculated reaction thermochemistry (isolated molecules, 298.15 K, ±3 kJ/mol)

reaction	type	reaction enthalpy (kJ/mol)	ΔG (kJ/mol)	log10 K
NCc1cscc1S + ClCl → NCc1csc(Cl)c1S + Cl	chlorination of the aromatic ring	-107	-105	18.4
NCc1cscc1S + O[N+](=O)[O-] → NCc1csc([N+](=O)[O-])c1S + O	nitration of the aromatic ring with nitric acid	-109	-104	18.2
NCc1cscc1S + ClCl → NC(Cl)c1cscc1S + Cl	chlorination of a saturated carbon	-140	-138	24.1
NCc1cscc1S + C → CN + Cc1cscc1S	exchange of groups with methane	25	13	-2.3